# Bond strengths (calculated, isolated molecules, 298.15 K, from a machine-learned potential, ±0.5 kcal/mol)

## NCc1cc2cccc([N+](=O)[O-])c2[nH]1

bond: radicals formed; bond dissociation enthalpy (kcal/mol)
- C-N: [NH2] + [CH2]c1cc2cccc([N+](=O)[O-])c2[nH]1; 71.6
- C-C: [CH2]N + O=[N+]([O-])c1cccc2c[c][nH]c12; 105.1
- N-H: [NH]Cc1cc2cccc([N+](=O)[O-])c2[nH]1 + [H]; 100.9
- C-H: N[CH]c1cc2cccc([N+](=O)[O-])c2[nH]1 + [H]; 80.3
- C-H: NCc1[c]c2cccc([N+](=O)[O-])c2[nH]1 + [H]; 120.3
- C-H: NCc1cc2[c]ccc([N+](=O)[O-])c2[nH]1 + [H]; 113.3
- C-H: NCc1cc2c[c]cc([N+](=O)[O-])c2[nH]1 + [H]; 113.7
- C-H: NCc1cc2cc[c]c([N+](=O)[O-])c2[nH]1 + [H]; 115.7
- N-H: NCC1=Cc2cccc([N+](=O)[O-])c2[N]1 + [H]; 101.5
- C-N: NCc1cc2ccc[c]c2[nH]1 + O=[N+][O-]; 77.8

## CC(C)COB(O)O

- C-C: [CH3] + C[CH]COB(O)O; 89.5
- C-C: C[CH]C + [CH2]OB(O)O; 86.9
- C-O: [CH2]C(C)C + [O]B(O)O; 97.4
- B-O: CC(C)C[O] + O[B]O; 135.7
- B-O: CC(C)CO[B]O + [OH]; 148.6
- C-H: [CH2]C(C)COB(O)O + [H]; 101.9
- C-H: C[C](C)COB(O)O + [H]; 98.1
- C-H: CC(C)[CH]OB(O)O + [H]; 96.9
- O-H: CC(C)COB([O])O + [H]; 119.7

## C#Cc1coc(N)n1

- C-C: [C]#C + Nc1n[c]co1; 145.0
- C-N: C#Cc1co[c]n1 + [NH2]; 115.8
- C-H: [C]#Cc1coc(N)n1 + [H]; 128.5
- C-H: C#Cc1[c]oc(N)n1 + [H]; 122.5
- N-H: C#Cc1coc([NH])n1 + [H]; 89.5

## CC(=CN(C)C)C1CC1

- C-C: [CH3] + CN(C)C=[C]C1CC1; 95.4
- C-N: [CH]=C(C)C1CC1 + C[N]C; 92.0
- C-N: C[N]C=C(C)C1CC1 + [CH3]; 60.7
- C-C: C[C]=CN(C)C + [CH]1CC1; 105.9
- C-H: [CH2]C(=CN(C)C)C1CC1 + [H]; 85.7
- C-H: CC(=[C]N(C)C)C1CC1 + [H]; 102.8
- C-H: [CH2]N(C)C=C(C)C1CC1 + [H]; 91.9
- C-H: CC(=CN(C)C)[C]1CC1 + [H]; 93.6
- C-H: CC(=CN(C)C)C1[CH]C1 + [H]; 108.2